Computed geometry (isolated molecules, Å, at the energy minimum)

18
C6H7NO3S
S 0.627 -1.900 -0.649
C -0.928 0.026 0.297
H -1.528 -1.184 -1.372
H 0.307 -3.324 1.235
O -0.963 0.174 1.497
C 0.307 3.469 -0.889
C -0.676 1.218 -0.628
H -1.635 -2.012 0.226
C 0.922 -2.448 1.032
H 0.699 -1.641 1.727
O 1.432 -0.662 -0.831
H 1.976 -2.711 1.076
H -0.071 2.519 0.950
C -1.084 -1.304 -0.387
H 1.236 1.813 0.011
N 0.356 4.428 -1.532
O -1.222 1.268 -1.699
C 0.248 2.272 -0.062
SMILES: C[S@](=O)CC(=O)C(=O)CC#N

27
C10H13NO3
O 2.011 1.058 -0.521
H -2.604 2.749 1.247
C -2.393 0.051 1.496
H 0.168 -3.171 -2.259
O 0.949 -0.680 -2.408
C 2.342 -0.299 -0.465
O 1.857 -2.424 -1.313
H 3.410 -0.364 -0.669
H 0.041 -0.521 0.557
H -0.947 4.310 0.268
H -1.340 -0.585 3.125
C -0.725 3.254 0.326
C 0.490 2.786 -0.141
C -0.148 0.539 0.481
C 1.618 -1.120 -1.515
H 1.530 -4.295 -1.989
H 2.160 -0.731 0.521
H -2.444 -1.662 2.611
H -3.154 0.621 2.039
N -1.754 -0.993 2.297
H 1.229 3.449 -0.566
C -1.375 1.019 0.949
C -1.658 2.376 0.877
C 1.248 -3.290 -2.279
H 1.614 -3.058 -3.275
C 0.777 1.423 -0.057
H -2.899 -0.442 0.663
SMILES: COC(=O)COc1cccc(CN)c1

15
C3H7NO4
N -0.818 1.518 -1.743
H 0.277 -2.338 1.696
O -0.279 -1.564 1.815
C -0.582 -0.412 -0.280
O 1.226 0.618 -1.458
H -0.592 -1.366 -0.805
H -1.763 1.597 -1.423
H 1.830 -0.443 -0.077
O 1.559 -0.954 0.706
O 0.179 0.647 1.644
H -1.599 -0.159 0.009
C 0.030 0.622 -1.197
H -0.430 2.246 -2.315
C 0.254 -0.576 0.987
H 0.709 0.563 2.443
SMILES: NC(=O)CC(O)(O)O

26
C10H8N6O2
C 3.228 0.098 0.615
H 3.121 -0.890 -1.249
N -4.413 -1.742 0.506
N 4.883 0.798 1.755
C -2.137 -0.274 0.578
C -0.833 0.146 -1.854
O 2.021 0.789 -1.343
H -0.547 0.869 1.477
H -0.300 0.324 -2.779
H 1.629 -0.958 -0.284
C -0.305 0.695 -0.650
N 4.563 0.462 0.593
N -2.785 -0.492 1.747
H 1.247 1.838 0.280
H 0.816 2.383 -1.347
C -3.878 -1.208 1.640
C 0.961 1.504 -0.721
H -2.405 -1.018 -2.745
C -2.654 -0.810 -0.618
C -1.981 -0.593 -1.846
C 2.463 -0.325 -0.594
O 3.754 0.664 2.569
N 2.729 0.218 1.808
C -0.939 0.481 0.546
H -4.440 -1.415 2.539
N -3.799 -1.543 -0.622
SMILES: c1nnc2ccc(COCc3nnon3)cc2n1

21
C9H9BrO2
C 1.242 0.850 -1.847
C -0.105 -0.236 1.876
H 2.315 0.233 -3.570
C -0.493 0.414 0.705
C 0.321 1.571 0.204
C -1.957 -1.776 1.642
H -2.515 -2.622 2.013
C 2.481 0.321 -2.502
O 1.467 1.115 -0.544
H -3.207 -1.466 -0.066
C -2.339 -1.121 0.477
H 0.762 0.101 2.427
C -0.839 -1.322 2.329
Br -0.312 -2.197 3.919
H 0.747 2.132 1.031
H 3.323 0.979 -2.299
H -1.900 0.467 -0.907
H -0.275 2.228 -0.424
O 0.180 1.017 -2.389
H 2.715 -0.655 -2.082
C -1.613 -0.032 0.007
SMILES: CC(=O)OCc1cccc(Br)c1